Vibrations, calculated (isolated molecules, harmonic):

CC(=O)c1nnc([N+](=O)[O-])[nH]1, C4H4N4O3

Vibrational wavenumbers, cm⁻¹: 56, 70, 99, 123, 141, 241, 261, 317, 466, 499, 550, 558, 642, 651, 674, 724, 774, 837, 968, 1025, 1034, 1050, 1088, 1109, 1238, 1361, 1404, 1448, 1466, 1475, 1488, 1522, 1550, 1620, 1758, 3058, 3130, 3177, 3634
Zero-point energy: 2.684 eV
Entropy at 298.15 K (vibrations below 60 cm^-1 counted as 60): 413.1 J/(mol K)
Rotational constants (GHz): 3.160, 0.649, 0.540

CC(=O)c1nnc2c(C)cnc(S[C@@H]3C[C@@H]4CCN[C@@H]43)c2n1, C15H17N5OS

Vibrational wavenumbers, cm⁻¹: 21, 27, 29, 58, 66, 90, 106, 126, 142, 154, 155, 186, 208, 241, 248, 272, 290, 330, 339, 373, 400, 427, 451, 473, 484, 514, 538, 573, 585, 591, 602, 618, 668, 681, 689, 726, 742, 757, 798, 848, 852, 871, 889, 913, 924, 933, 973, 978, 979, 1003, 1006, 1011, 1040, 1045, 1059, 1068, 1072, 1085, 1105, 1140, 1156, 1178, 1187, 1216, 1218, 1222, 1245, 1261, 1278, 1279, 1280, 1321, 1323, 1327, 1335, 1347, 1378, 1399, 1403, 1426, 1439, 1450, 1466, 1476, 1481, 1484, 1486, 1489, 1502, 1534, 1539, 1594, 1624, 1779, 2985, 3050, 3054, 3057, 3058, 3092, 3094, 3103, 3110, 3114, 3119, 3129, 3129, 3138, 3172, 3178, 3533
Zero-point energy: 8.419 eV
Entropy at 298.15 K (vibrations below 60 cm^-1 counted as 60): 606.8 J/(mol K)
Rotational constants (GHz): 0.432, 0.163, 0.129

CC(=O)c1nnc2c(P(C)C)cccc2c1C(N)=O, C13H14N3O2P

Vibrational wavenumbers, cm⁻¹: 31, 43, 49, 71, 81, 109, 122, 140, 152, 178, 187, 198, 223, 241, 262, 274, 287, 304, 321, 357, 386, 439, 452, 469, 515, 536, 553, 569, 583, 599, 626, 646, 680, 688, 725, 734, 776, 787, 790, 833, 849, 873, 885, 915, 919, 935, 968, 1000, 1002, 1046, 1069, 1081, 1123, 1134, 1186, 1210, 1248, 1284, 1309, 1326, 1333, 1354, 1400, 1408, 1421, 1456, 1465, 1466, 1473, 1475, 1478, 1489, 1521, 1566, 1604, 1637, 1642, 1754, 1770, 3026, 3032, 3059, 3114, 3116, 3125, 3132, 3154, 3173, 3188, 3204, 3211, 3569, 3694
Zero-point energy: 6.874 eV
Entropy at 298.15 K (vibrations below 60 cm^-1 counted as 60): 585.8 J/(mol K)
Rotational constants (GHz): 0.635, 0.232, 0.180

CC(=O)c1nnc2c(n1)[C@@H](F)CS2, C7H6FN3OS

Vibrational wavenumbers, cm⁻¹: 32, 66, 112, 127, 146, 156, 243, 292, 330, 360, 383, 426, 512, 529, 540, 559, 634, 660, 690, 727, 788, 834, 857, 930, 983, 1019, 1043, 1047, 1056, 1145, 1185, 1197, 1261, 1272, 1313, 1334, 1368, 1389, 1418, 1467, 1469, 1476, 1546, 1604, 1775, 3060, 3083, 3116, 3132, 3156, 3174
Zero-point energy: 3.535 eV
Entropy at 298.15 K (vibrations below 60 cm^-1 counted as 60): 444.3 J/(mol K)
Rotational constants (GHz): 1.568, 0.456, 0.371

CC(=O)c1nncc(C(F)(F)F)c1C(=O)NC#CC(=O)NB(O)O, C11H8BF3N4O5

Vibrational wavenumbers, cm⁻¹: 17, 23, 32, 44, 46, 66, 69, 90, 120, 135, 139, 149, 155, 166, 175, 196, 234, 246, 250, 274, 310, 346, 361, 376, 385, 430, 452, 462, 476, 488, 510, 527, 539, 575, 583, 591, 608, 637, 645, 668, 676, 693, 720, 740, 741, 784, 810, 828, 866, 875, 914, 958, 989, 1025, 1050, 1068, 1103, 1121, 1155, 1176, 1198, 1205, 1214, 1248, 1284, 1325, 1364, 1374, 1400, 1405, 1444, 1462, 1470, 1477, 1479, 1557, 1597, 1607, 1703, 1760, 1797, 2304, 3049, 3128, 3173, 3218, 3594, 3627, 3669, 3882
Zero-point energy: 5.635 eV
Entropy at 298.15 K (vibrations below 60 cm^-1 counted as 60): 664.9 J/(mol K)
Rotational constants (GHz): 0.380, 0.135, 0.129

CC(=O)c1nncc(S/C(=C/S(N)(=O)=O)NN)n1, C7H10N6O3S2

Vibrational wavenumbers, cm⁻¹: 30, 34, 53, 67, 90, 103, 121, 138, 144, 152, 171, 202, 241, 251, 277, 335, 340, 354, 372, 374, 396, 437, 481, 490, 511, 520, 528, 561, 621, 655, 673, 690, 717, 747, 767, 784, 799, 826, 864, 906, 928, 968, 990, 999, 1048, 1080, 1100, 1108, 1178, 1180, 1200, 1207, 1252, 1327, 1370, 1374, 1378, 1404, 1438, 1464, 1473, 1496, 1536, 1570, 1606, 1637, 1688, 1766, 3060, 3132, 3175, 3193, 3244, 3442, 3466, 3496, 3582, 3591
Zero-point energy: 5.391 eV
Entropy at 298.15 K (vibrations below 60 cm^-1 counted as 60): 576.0 J/(mol K)
Rotational constants (GHz): 0.509, 0.275, 0.211